**Calculated electron affinities of radicals (gas phase, 298.15 K, ±0.5 kcal/mol)**

radical	anion	electron affinity (kcal/mol)
Cc1ccc([NH])s1	Cc1ccc([NH-])s1	31.0
CSc1ccc([S])s1	CSc1ccc([S-])s1	55.2
Cc1ccc(C([NH])=O)s1	Cc1ccc(C([NH-])=O)s1	70.8